Distorted molecules: computed positions (Å), displacements from the relaxed shape (Å), forces (eV/Å, ±0.009) and work on the way back, half of force times distance (eV); atoms in the order of the SMILES, hydrogens last

C=C[C@@H](CC(C)=O)OC=N

atom x y z dx dy dz Fx Fy Fz work
C1 1.256 -1.714 -2.150 0.020 0.013 0.001 -1.075 -0.865 1.248 0.016
C2 0.528 -1.632 -1.030 0.008 -0.018 0.005 0.144 0.889 -0.413 0.008
C3 0.285 -0.308 -0.342 -0.022 0.006 -0.016 2.109 -0.963 0.815 0.033
C4 -1.129 -0.063 -0.044 0.028 -0.026 0.027 -1.566 0.422 -1.189 0.043
C5 -1.416 1.306 0.506 -0.007 -0.040 0.006 2.115 3.290 -0.006 0.073
C6 -2.730 1.522 1.182 0.010 -0.030 0.010 -0.913 1.074 -2.074 0.031
O7 -0.609 2.280 0.411 -0.017 0.047 0.007 -2.030 -3.095 0.046 0.055
O8 0.939 -0.404 1.016 0.031 -0.029 0.029 -1.714 0.070 -1.114 0.044
C9 2.192 -0.039 1.078 -0.014 0.012 0.016 1.586 0.763 -3.088 0.031
N10 2.908 0.309 0.031 -0.001 0.025 -0.033 -0.901 -0.765 2.267 0.047
H11 1.375 -2.646 -2.643 0.015 0.035 0.001 0.156 -0.622 -0.336 0.010
H12 1.716 -0.875 -2.559 -0.010 -0.009 0.025 0.690 1.296 -0.576 0.016
H13 0.058 -2.496 -0.588 0.002 -0.010 -0.002 -0.042 -0.172 0.058 -0.001
H14 0.789 0.514 -0.863 0.025 0.008 0.013 -0.331 -0.202 0.103 0.004
H15 -1.686 -0.128 -1.034 0.026 -0.018 -0.023 0.401 0.054 1.093 0.008
H16 -1.570 -0.816 0.611 0.004 -0.023 0.015 0.126 -0.063 -0.052 -0.001
H17 -3.565 1.158 0.529 -0.018 -0.012 -0.018 0.650 0.132 0.586 0.012
H18 -2.885 2.594 1.360 0.007 -0.010 -0.024 0.158 -0.419 -0.022 -0.003
H19 -2.755 1.002 2.084 0.002 0.018 -0.020 -0.140 -0.983 1.572 0.025
H20 2.486 -0.085 2.085 -0.054 0.036 -0.010 0.868 -0.001 1.217 0.030
H21 3.860 0.472 0.368 0.009 -0.026 -0.003 -0.292 0.164 -0.134 0.003

Sum of the work: 0.485 eV. Energy above the relaxed shape: 0.494 eV

CC(=O)C/C(Cc1cccs1)=N\O

atom x y z dx dy dz Fx Fy Fz work
C1 -1.733 -2.367 -1.906 -0.043 0.050 0.021 5.667 -1.921 0.277 0.167
C2 -1.341 -1.550 -0.686 0.094 0.034 0.018 -5.307 -2.390 -1.827 0.307
O3 -2.359 -1.270 -0.050 -0.039 -0.058 -0.085 1.622 1.060 1.160 0.112
C4 0.014 -1.231 -0.421 0.005 -0.061 0.030 -1.827 6.170 4.703 0.122
C5 0.239 0.222 -1.081 0.029 0.026 -0.037 -1.522 -4.706 4.815 0.172
C6 -0.239 1.294 -0.279 0.031 -0.096 -0.014 -0.960 5.946 -1.732 0.288
C7 0.405 1.726 0.976 -0.027 0.195 -0.076 -0.421 -3.315 3.915 0.466
C8 -0.078 1.334 2.280 0.016 -0.034 -0.023 0.304 1.822 -1.887 0.007
C9 0.852 1.567 3.301 -0.014 0.015 -0.037 -1.761 -1.221 4.254 0.076
C10 2.098 1.856 2.883 -0.008 0.011 0.035 2.954 0.910 1.252 -0.015
S11 2.061 1.916 1.214 -0.051 0.019 0.078 2.009 1.096 -2.237 0.128
N12 0.730 0.338 -2.179 0.002 -0.100 0.009 1.975 2.346 -4.252 0.134
O13 1.133 -0.810 -2.799 0.028 -0.067 0.057 1.775 0.671 -4.661 0.130
H14 -2.725 -2.514 -2.054 0.032 0.035 0.024 -2.780 -0.233 -0.058 0.049
H15 -1.143 -3.385 -1.879 0.066 0.004 -0.077 -1.329 1.438 0.358 0.055
H16 -1.230 -1.993 -2.765 -0.004 -0.047 0.028 0.098 0.792 -1.039 0.033
H17 0.714 -1.752 -0.827 0.009 0.124 0.067 3.899 -3.949 -2.116 0.298
H18 0.076 -1.086 0.741 -0.082 0.020 0.115 0.376 -0.294 -2.139 0.141
H19 -1.342 1.278 -0.154 -0.008 0.014 -0.093 0.638 -0.319 0.136 0.011
H20 -0.045 2.254 -0.941 0.095 -0.023 -0.058 -0.739 -1.617 0.661 0.036
H21 -1.101 1.096 2.434 0.030 -0.023 -0.034 -0.637 -0.317 0.168 0.009
H22 0.583 1.409 4.450 -0.062 -0.064 0.060 0.591 0.456 -2.709 0.114
H23 3.107 2.132 3.487 0.097 0.097 0.089 -2.837 -0.825 -1.629 0.250
H24 1.530 -0.433 -3.807 0.010 -0.038 -0.159 -1.789 -1.603 4.588 0.343

Sum of the work: 3.434 eV. Energy above the relaxed shape: 3.579 eV